Conformers (computed, isolated molecules, atoms numbered as in the SMILES, hydrogens last, ±0.4 kJ/mol):

**CCO[C@H]1CCC[C@](O)(Cl)[C@@](CO)(Nc2nn[nH]n2)[C@@H]1F**

conformer: shape | ΔE (kJ/mol)
1: C1-C2-O3-C4 78°; C2-O3-C4-C5 71°; C7-C8-O9-H34 176°; C8-C11-C12-O13 46°; C11-C12-O13-H37 74°; hydrogen bond O9-H···O13 1.80 Å; hydrogen bond O13-H···N19 1.85 Å; hydrogen bond N14-H···O3 1.94 Å | 0.0
2: C1-C2-O3-C4 -179°; C2-O3-C4-C5 135°; C7-C8-O9-H34 -179°; C8-C11-C12-O13 170°; C11-C12-O13-H37 -160°; hydrogen bond O9-H···N16 1.78 Å; hydrogen bond N14-H···O13 2.07 Å | 8.7
3: C1-C2-O3-C4 81°; C2-O3-C4-C5 95°; C7-C8-O9-H34 -57°; C8-C11-C12-O13 -150°; C11-C12-O13-H37 -73°; hydrogen bond O13-H···N19 1.96 Å | 11.8
4: C1-C2-O3-C4 -179°; C2-O3-C4-C5 131°; C7-C8-O9-H34 -175°; C8-C11-C12-O13 57°; C11-C12-O13-H37 28°; hydrogen bond O9-H···N19 1.83 Å | 12.7
5: C1-C2-O3-C4 166°; C2-O3-C4-C5 -71°; C7-C8-O9-H34 -174°; C8-C11-C12-O13 58°; C11-C12-O13-H37 31°; hydrogen bond O9-H···N19 1.83 Å | 21.1

**CCO[C@H]1CCC[C@@](O)(Cl)[C@](CO)(Nc2nn[nH]n2)[C@H]1F**

1: C1-C2-O3-C4 -172°; C2-O3-C4-C5 145°; C7-C8-O9-H34 -173°; C8-C11-C12-O13 -161°; C11-C12-O13-H37 -65°; hydrogen bond O9-H···N16 1.77 Å; hydrogen bond N14-H···O13 2.00 Å | 0.0
2: C1-C2-O3-C4 -75°; C2-O3-C4-C5 120°; C7-C8-O9-H34 -174°; C8-C11-C12-O13 -163°; C11-C12-O13-H37 -67°; hydrogen bond O9-H···N16 1.77 Å; hydrogen bond N14-H···O13 2.01 Å | 2.6
3: C1-C2-O3-C4 83°; C2-O3-C4-C5 101°; C7-C8-O9-H34 -180°; C8-C11-C12-O13 59°; C11-C12-O13-H37 64°; hydrogen bond O9-H···N16 1.78 Å; hydrogen bond O13-H···O3 1.76 Å | 8.1
4: C1-C2-O3-C4 174°; C2-O3-C4-C5 84°; C7-C8-O9-H34 -167°; C8-C11-C12-O13 -87°; C11-C12-O13-H37 76°; hydrogen bond N14-H···O13 1.98 Å | 8.4
5: C1-C2-O3-C4 -168°; C2-O3-C4-C5 171°; C7-C8-O9-H34 176°; C8-C11-C12-O13 -41°; C11-C12-O13-H37 -81°; hydrogen bond O9-H···O13 1.86 Å; hydrogen bond O13-H···N19 1.89 Å | 25.3

**CCO[C@H]1CCC[C@H](OC(=O)O)O1**

1: C1-C2-O3-C4 74°; C2-O3-C4-C5 153°; C7-C8-O9-C10 154°; C8-O9-C10-O11 -5°; O9-C10-O12-H27 179°; O3 on C4 axial; O9 on C8 equatorial | 0.0
2: C1-C2-O3-C4 105°; C2-O3-C4-C5 173°; C7-C8-O9-C10 84°; C8-O9-C10-O11 -1°; O9-C10-O12-H27 -180°; O3 on C4 equatorial; O9 on C8 axial | 1.5
3: C1-C2-O3-C4 93°; C2-O3-C4-C5 168°; C7-C8-O9-C10 88°; C8-O9-C10-O11 0°; O9-C10-O12-H27 180°; O3 on C4 axial; O9 on C8 equatorial | 3.6
4: C1-C2-O3-C4 92°; C2-O3-C4-C5 168°; C7-C8-O9-C10 91°; C8-O9-C10-O11 -1°; O9-C10-O12-H27 -1°; O3 on C4 axial; O9 on C8 equatorial | 7.5
5: C1-C2-O3-C4 -175°; C2-O3-C4-C5 171°; C7-C8-O9-C10 81°; C8-O9-C10-O11 -1°; O9-C10-O12-H27 -180° | 12.1

**CCO[C@H]1CCC[C@@H](OC(=O)O)O1**

1: C1-C2-O3-C4 -174°; C2-O3-C4-C5 174°; C7-C8-O9-C10 -161°; C8-O9-C10-O11 6°; O9-C10-O12-H27 -179°; O3 on C4 equatorial; O9 on C8 equatorial | 0.0
2: C1-C2-O3-C4 174°; C2-O3-C4-C5 170°; C7-C8-O9-C10 -166°; C8-O9-C10-O11 -169°; O9-C10-O12-H27 179°; O3 on C4 axial; O9 on C8 axial | 4.4
3: C1-C2-O3-C4 -76°; C2-O3-C4-C5 174°; C7-C8-O9-C10 -162°; C8-O9-C10-O11 6°; O9-C10-O12-H27 -179°; O3 on C4 equatorial; O9 on C8 equatorial | 4.5
4: C1-C2-O3-C4 -179°; C2-O3-C4-C5 172°; C7-C8-O9-C10 -170°; C8-O9-C10-O11 7°; O9-C10-O12-H27 -179° | 5.1
5: C1-C2-O3-C4 106°; C2-O3-C4-C5 176°; C7-C8-O9-C10 -162°; C8-O9-C10-O11 8°; O9-C10-O12-H27 2°; O3 on C4 equatorial; O9 on C8 equatorial | 8.7